Calculated conformers (gas phase, atoms numbered as in the SMILES, hydrogens last, machine-learned potential, ±0.4 kJ/mol):

**CC(C)CCCC(N)=O**

conformer,shape,energy above the lowest (kJ/mol)
1,C1-C2-C4-C5 63°; C2-C4-C5-C6 178°; C4-C5-C6-C7 68°; C5-C6-C7-N8 -147°; C6-C7-N8-H23 -173°,0.0
2,C1-C2-C4-C5 180°; C2-C4-C5-C6 -57°; C4-C5-C6-C7 -62°; C5-C6-C7-N8 144°; C6-C7-N8-H23 7°,1.4
3,C1-C2-C4-C5 173°; C2-C4-C5-C6 -66°; C4-C5-C6-C7 83°; C5-C6-C7-N8 -143°; C6-C7-N8-H23 2°,2.1
4,C1-C2-C4-C5 175°; C2-C4-C5-C6 -175°; C4-C5-C6-C7 180°; C5-C6-C7-N8 -180°; C6-C7-N8-H23 -9°,2.2
5,C1-C2-C4-C5 63°; C2-C4-C5-C6 -176°; C4-C5-C6-C7 69°; C5-C6-C7-N8 -150°; C6-C7-N8-H23 -6°,3.1

**CC(C)(C)/C=C/C=C/C=C/C(C)(C)C**

conformer,shape,energy above the lowest (kJ/mol)
1,C1-C2-C5-C6 -121°; C5-C6-C7-C8 180°; C7-C8-C9-C10 -180°; C9-C10-C11-C12 121°,0.0
2,C1-C2-C5-C6 121°; C5-C6-C7-C8 -179°; C7-C8-C9-C10 30°; C9-C10-C11-C12 121°,13.2
3,C1-C2-C5-C6 119°; C5-C6-C7-C8 31°; C7-C8-C9-C10 30°; C9-C10-C11-C12 -124°,25.9